## Calculated conformers of CN(C)[C@@]1(C#N)C[C@H](S[C@@H]2CC[C@@H](CCO)OC2)CN1 (gas phase, atoms numbered as in the SMILES, hydrogens last, ±0.1 kcal/mol)

| conformer | shape | energy above the lowest (kcal/mol) |
| --- | --- | --- |
| 1 | C1-N2-C4-C5 59°; C7-C8-S9-C10 -176°; C8-S9-C10-C11 -64°; C12-C13-C14-C15 -180°; C13-C14-C15-O16 -73°; S9 on C10 equatorial; C14 on C13 equatorial; hydrogen bond O16-H···O17 1.99 Å | 0.00 |
| 2 | C1-N2-C4-C5 59°; C7-C8-S9-C10 175°; C8-S9-C10-C11 75°; C12-C13-C14-C15 169°; C13-C14-C15-O16 51°; S9 on C10 equatorial; C14 on C13 equatorial | 2.49 |
| 3 | C1-N2-C4-C5 -61°; C7-C8-S9-C10 52°; C8-S9-C10-C11 175°; C12-C13-C14-C15 176°; C13-C14-C15-O16 -75°; hydrogen bond O16-H···O17 1.98 Å | 3.51 |
| 4 | C1-N2-C4-C5 60°; C7-C8-S9-C10 176°; C8-S9-C10-C11 78°; C12-C13-C14-C15 -65°; C13-C14-C15-O16 -64°; S9 on C10 equatorial; C14 on C13 equatorial | 4.49 |